# Computed reaction energies (gas phase, 298.15 K, ±0.9 kcal/mol)

reaction: reaction enthalpy (kcal/mol); ΔG (kcal/mol); log10 K
- O=C1CC(=O)N(CCl)C(=O)N1 + O → O=C1CC(=O)N(CO)C(=O)N1 + Cl: 0.1; 1.0; -0.7
- O=C1CC(=O)N(CCl)C(=O)N1 + ClCl → O=C1CC(=O)N(C(Cl)Cl)C(=O)N1 + Cl: -20.4; -19.5; 14.3
- O=C1CC(=O)N(CCl)C(=O)N1 + ClCl → O=C1NC(=O)N(CCl)C(=O)C1Cl + Cl: -20.6; -19.6; 14.3
- O=C1CC(=O)N(CF)C(=O)N1 + ClCl → O=C1NC(=O)N(CF)C(=O)C1Cl + Cl: -20.6; -19.6; 14.4
- O=C1CC(=O)N(CF)C(=O)N1 + ClCl → O=C1CC(=O)N(C(F)Cl)C(=O)N1 + Cl: -23.6; -22.6; 16.6
- O=C1CC(=O)N(CO)C(=O)N1 + ClCl → O=C1CC(=O)N(C(O)Cl)C(=O)N1 + Cl: -29.2; -28.3; 20.8
- O=C1CC(=O)N(CO)C(=O)N1 + ClCl → O=C1NC(=O)N(CO)C(=O)C1Cl + Cl: -20.7; -19.8; 14.5
- O=C1CC(=O)N(CO)C(=O)N1 → O=CN1C(=O)CC(=O)NC1=O + [H][H]: 22.1; 13.2; -9.7
- O=C1CC(=O)N(Cc2ccccc2)C(=O)N1 + ClCl → O=C1CC(=O)N(Cc2ccccc2Cl)C(=O)N1 + Cl: -28.1; -27.1; 19.8
- O=C1CC(=O)N(Cc2ccccc2)C(=O)N1 + O[N+](=O)[O-] → O=C1CC(=O)N(Cc2ccccc2[N+](=O)[O-])C(=O)N1 + O: -26.5; -24.6; 18.0
- O=C1CC(=O)N(Cc2ccccc2)C(=O)N1 + O[N+](=O)[O-] → O=C1CC(=O)N(Cc2cccc([N+](=O)[O-])c2)C(=O)N1 + O: -30.0; -28.3; 20.7
- O=C1CC(=O)N(Cc2ccccc2)C(=O)N1 + ClCl → O=C1CC(=O)N(Cc2cccc(Cl)c2)C(=O)N1 + Cl: -29.3; -28.6; 20.9
- O=C1CC(=O)N(Cc2ccccc2)C(=O)N1 + ClCl → O=C1NC(=O)N(Cc2ccccc2)C(=O)C1Cl + Cl: -20.9; -19.8; 14.5
- O=C1CC(=O)N(Cc2ccccc2)C(=O)N1 + ClCl → O=C1CC(=O)N(C(Cl)c2ccccc2)C(=O)N1 + Cl: -23.4; -22.8; 16.7
- O=C1CC(=O)N(O)C(=O)N1 + ClCl → O=C1NC(=O)N(O)C(=O)C1Cl + Cl: -19.7; -18.8; 13.8
- O=C1CC(=O)N(Oc2ccccc2)C(=O)N1 + ClCl → O=C1CC(=O)N(Oc2ccccc2Cl)C(=O)N1 + Cl: -26.6; -25.8; 18.9
- O=C1CC(=O)N(Oc2ccccc2)C(=O)N1 + O[N+](=O)[O-] → O=C1CC(=O)N(Oc2ccccc2[N+](=O)[O-])C(=O)N1 + O: -23.5; -21.2; 15.5
- O=C1CC(=O)N(Oc2ccccc2)C(=O)N1 + ClCl → O=C1NC(=O)N(Oc2ccccc2)C(=O)C1Cl + Cl: -20.5; -19.3; 14.1
- O=C1CC(=O)N(Oc2ccccc2)C(=O)N1 + O[N+](=O)[O-] → O=C1CC(=O)N(Oc2ccc([N+](=O)[O-])cc2)C(=O)N1 + O: -30.1; -28.7; 21.0
- O=C1CC(=O)N(Oc2ccccc2)C(=O)N1 + ClCl → O=C1CC(=O)N(Oc2ccc(Cl)cc2)C(=O)N1 + Cl: -28.6; -27.7; 20.3
- O=C1CC(=O)N(S)C(=O)N1 + ClCl → O=C1NC(=O)N(S)C(=O)C1Cl + Cl: -20.2; -19.4; 14.2
- O=C1CC(=O)N([N+](=O)[O-])C(=O)N1 + ClCl → O=C1NC(=O)N([N+](=O)[O-])C(=O)C1Cl + Cl: -19.6; -18.8; 13.8
- O=C1CC(=O)N([SiH3])C(=O)N1 + ClCl → O=C1NC(=O)N([SiH3])C(=O)C1Cl + Cl: -21.0; -20.2; 14.8
- O=C1CC(=O)N(c2ccc([N+](=O)[O-])cc2)C(=O)N1 + O[N+](=O)[O-] → O=C1CC(=O)N(c2ccc([N+](=O)[O-])c([N+](=O)[O-])c2)C(=O)N1 + O: -17.9; -16.2; 11.8
- O=C1CC(=O)N(c2ccc([N+](=O)[O-])cc2)C(=O)N1 + ClCl → O=C1NC(=O)N(c2ccc([N+](=O)[O-])cc2)C(=O)C1Cl + Cl: -20.9; -19.8; 14.5
- O=C1CC(=O)N(c2ccc([N+](=O)[O-])cc2)C(=O)N1 + ClCl → O=C1CC(=O)N(c2ccc([N+](=O)[O-])c(Cl)c2)C(=O)N1 + Cl: -21.5; -20.8; 15.3
- O=C1CC(=O)N(c2ccc([N+](=O)[O-])cc2)C(=O)N1 + ClCl → O=C1CC(=O)N(c2ccc([N+](=O)[O-])cc2Cl)C(=O)N1 + Cl: -27.8; -27.0; 19.8
- O=C1CC(=O)N(c2ccc([N+](=O)[O-])cc2)C(=O)N1 + O[N+](=O)[O-] → O=C1CC(=O)N(c2ccc([N+](=O)[O-])cc2[N+](=O)[O-])C(=O)N1 + O: -24.6; -22.5; 16.5
- O=C1CC(=O)N(c2ccc([N+](=O)[O-])cc2)C(=O)N1 + 3 [H][H] → Nc1ccc(N2C(=O)CC(=O)NC2=O)cc1 + 2 O: -111.0; -108.1; 79.2
- O=C1CC(=O)N(c2cccs2)C(=O)N1 + O[N+](=O)[O-] → O=C1CC(=O)N(c2sccc2[N+](=O)[O-])C(=O)N1 + O: -28.0; -26.0; 19.1
- O=C1CC(=O)N(c2cccs2)C(=O)N1 + ClCl → O=C1CC(=O)N(c2ccc(Cl)s2)C(=O)N1 + Cl: -24.9; -24.4; 17.9
- O=C1CC(=O)N(c2cccs2)C(=O)N1 + ClCl → O=C1CC(=O)N(c2cc(Cl)cs2)C(=O)N1 + Cl: -27.0; -26.4; 19.3
- O=C1CC(=O)N(c2cccs2)C(=O)N1 + ClCl → O=C1NC(=O)N(c2cccs2)C(=O)C1Cl + Cl: -20.8; -19.8; 14.5
- O=C1CC(=O)N(c2cccs2)C(=O)N1 + O[N+](=O)[O-] → O=C1CC(=O)N(c2cc([N+](=O)[O-])cs2)C(=O)N1 + O: -27.9; -26.3; 19.3
- O=C1CC(=O)N(c2ccncc2)C(=O)N1 + ClCl → O=C1CC(=O)N(c2ccnc(Cl)c2)C(=O)N1 + Cl: -30.1; -29.3; 21.5
- O=C1CC(=O)N(c2ccncc2)C(=O)N1 + O[N+](=O)[O-] → O=C1CC(=O)N(c2ccncc2[N+](=O)[O-])C(=O)N1 + O: -25.7; -23.5; 17.2
- O=C1CC(=O)N(c2ccncc2)C(=O)N1 + ClCl → O=C1NC(=O)N(c2ccncc2)C(=O)C1Cl + Cl: -21.0; -20.0; 14.7
- O=C1CC(=O)N(c2ccncc2)C(=O)N1 + ClCl → O=C1CC(=O)N(c2ccncc2Cl)C(=O)N1 + Cl: -28.3; -27.5; 20.2
- O=C1CC(=O)N(c2ccncc2)C(=O)N1 + O[N+](=O)[O-] → O=C1CC(=O)N(c2ccnc([N+](=O)[O-])c2)C(=O)N1 + O: -27.5; -25.9; 19.0